Computed electron affinities of radicals (isolated molecules, 298.15 K, from a machine-learned potential, ±0.5 kcal/mol)

radical: anion | electron affinity (kcal/mol)
C1CCC2=N[N]N=C2C1: C1CCc2n[n-]nc2C1 | 71.3